Isomers, calculated (isolated molecules, 298.15 K):

C7H14O2 (±0.4 kcal/mol):

| isomer | ΔH relative to the lowest isomer listed (kcal/mol) |
| --- | --- |
| CC[C@H]1CO[C@H](OC)C1 | 31.5 |
| CCC(C)(C)CC(=O)O | 0.0 |
| COO[C@H]1CCC[C@@H]1C | 84.4 |
| C[C@H]1OCC[C@@H]1CCO | 28.7 |

C7H14N2O (±0.2 kcal/mol):

| isomer | ΔH relative to the lowest isomer listed (kcal/mol) |
| --- | --- |
| CN(C)CC(=O)/C=C/CN | 0.0 |
| CN(C)CC(=O)/C=C\CN | 1.6 |

C16H21NO4S2 (±0.3 kcal/mol):

| isomer | ΔH relative to the lowest isomer listed (kcal/mol) |
| --- | --- |
| O=S(=O)(c1cccc(O)c1)[C@H]1CCC[C@]23CC[C@@H]2[C@H](NO)S[C@H]13 | 18.8 |
| O=S(=O)(c1cccc(O)c1)[C@H]1CCC[C@]23CC[C@H]2[C@H](NO)S[C@@H]13 | 3.7 |
| O=S(=O)(c1cccc(O)c1)[C@H]1CCC[C@]23CC[C@H]2[C@H](NO)S[C@H]13 | 0.0 |
| O=S(=O)(c1cccc(O)c1)[C@H]1CCC[C@]23CC[C@@H]2[C@H](NO)S[C@@H]13 | 46.2 |

C7H11BO5 (±0.2 kcal/mol):

| isomer | ΔH relative to the lowest isomer listed (kcal/mol) |
| --- | --- |
| OB(O)C[C@H](O)[C@H](O)c1ccco1 | 4.0 |
| OB(O)C[C@H](O)[C@@H](O)c1ccco1 | 0.0 |

C6H10F2N4O2S (±0.7 kcal/mol):

| isomer | ΔH relative to the lowest isomer listed (kcal/mol) |
| --- | --- |
| CC(C)(c1n[nH]c(S(N)(=O)=O)n1)C(F)F | 0.0 |
| CN(C)c1c(C(F)F)n[nH]c1S(N)(=O)=O | 23.9 |

C11H8N6 (±0.3 kcal/mol):

| isomer | ΔH relative to the lowest isomer listed (kcal/mol) |
| --- | --- |
| C(=N\c1cc2ncncc2cn1)/c1c[nH]cn1 | 0.0 |
| C(=N/c1cc2ncncc2cn1)/c1c[nH]cn1 | 4.1 |

C5H8O3 (±0.18 kcal/mol):

| isomer | ΔH relative to the lowest isomer listed (kcal/mol) |
| --- | --- |
| CC(=O)O/C=C(/C)O | 0.0 |
| CC(=O)O/C=C(\C)O | 3.4 |

C8H10O2 (±0.2 kcal/mol):

| isomer | ΔH relative to the lowest isomer listed (kcal/mol) |
| --- | --- |
| C#C/C=C/O[C@H](C=C)OC | 0.1 |
| C#C/C=C\O[C@H](C=C)OC | 0.0 |